Conformers (calculated, isolated molecules, atoms numbered as in the SMILES, hydrogens last, machine-learned potential, ±0.1 kcal/mol):

C#CC/C=C/C(=C)[N+](=O)[O-]:

| conformer | shape | ΔE (kcal/mol) |
| --- | --- | --- |
| 1 | C2-C3-C4-C5 -2°; C4-C5-C6-C7 -38°; C5-C6-N8-O9 1° | 0.00 |
| 2 | C2-C3-C4-C5 -123°; C4-C5-C6-C7 -35°; C5-C6-N8-O9 2° | 0.43 |
| 3 | C2-C3-C4-C5 125°; C4-C5-C6-C7 -36°; C5-C6-N8-O9 3° | 0.67 |
| 4 | C2-C3-C4-C5 -121°; C4-C5-C6-C7 -175°; C5-C6-N8-O9 35° | 1.38 |

C#CC/C=C\C(=C)[N+](=O)[O-]:

| conformer | shape | ΔE (kcal/mol) |
| --- | --- | --- |
| 1 | C2-C3-C4-C5 -99°; C4-C5-C6-C7 43°; C5-C6-N8-O9 1° | 0.00 |
| 2 | C2-C3-C4-C5 141°; C4-C5-C6-C7 41°; C5-C6-N8-O9 -180° | 0.96 |